Isomers, computed (gas phase, 298.15 K)

C5H9NOS (±0.18 kcal/mol):

isomer	enthalpy above the lowest of these (kcal/mol)
O/N=C/[C@H]1CCSC1	0.0
O/N=C\[C@H]1CCSC1	0.3

C7H9NO5 (±0.2 kcal/mol):

isomer	enthalpy above the lowest of these (kcal/mol)
CO[C@H]1C(=O)NC(=O)[C@@H]1OC(C)=O	0.0
CO[C@H]1C(=O)NC(=O)[C@H]1OC(C)=O	2.2

C13H17NO2 (±0.3 kcal/mol):

isomer	enthalpy above the lowest of these (kcal/mol)
CC[C@H]1CC[C@H](c2ccc([N+](=O)[O-])cc2)C1	0.0
CC[C@H]1CC[C@@H](c2ccc([N+](=O)[O-])cc2)C1	0.1

C13H15NO (±0.2 kcal/mol):

isomer	enthalpy above the lowest of these (kcal/mol)
NC(=O)/C=C\[C@H]1C[C@@H]1Cc1ccccc1	0.0
NC(=O)/C=C/[C@H]1C[C@@H]1Cc1ccccc1	0.0
NC(=O)/C=C/[C@H]1C[C@H]1Cc1ccccc1	0.1
NC(=O)/C=C\[C@H]1C[C@H]1Cc1ccccc1	1.7

C4H8O2S (±0.17 kcal/mol):

isomer	enthalpy above the lowest of these (kcal/mol)
COC/C(O)=C/S	0.0
COC/C(O)=C\S	2.1

C6H13N3O (±0.2 kcal/mol):

isomer	enthalpy above the lowest of these (kcal/mol)
CN(C)/C=N/C(=O)CCN	0.0
CN(C)/C=N\C(=O)CCN	5.6

C6H5BClN5O3 (±0.7 kcal/mol):

isomer	enthalpy above the lowest of these (kcal/mol)
OCc1nnc(B(O)O)c2nnc(Cl)nc12	0.0
COc1nnc2nc(Cl)nnc2c1B(O)O	3.0

C5H9FO2S (±0.19 kcal/mol):

isomer	enthalpy above the lowest of these (kcal/mol)
CS(=O)(=O)C/C=C/CF	0.0
CS(=O)(=O)C/C=C\CF	1.0